**Reaction enthalpies from bond strengths (computed, gas phase, 298.15 K, bond dissociation enthalpies in kcal/mol, machine-learned potential, ±0.5 kcal/mol)**

CC(=O)C1CCCC(N)C1 + F → CF + NC1CCCC(C=O)C1
Broken: C-C in CC(=O)C1CCCC(N)C1 83.8, F-H in F 136.3
Formed: C-F in CF 110.3, C-H in NC1CCCC(C=O)C1 89.1
ΔH = 220.1 - 199.4 = 20.7 kcal/mol

NC(Br)C(=O)OCCl + N → NC(N)Br + O=COCCl
Broken: C-C in NC(Br)C(=O)OCCl 88.9, N-H in N 107.2
Formed: C-N in NC(N)Br 88.9, C-H in O=COCCl 98.0
ΔH = 196.1 - 186.9 = 9.2 kcal/mol